Calculated enthalpies of homolysis (isolated molecules, 298.15 K, ±0.5 kcal/mol):

**O=C(CF)CC1CC1**

| bond | radicals formed | enthalpy of homolysis (kcal/mol) |
| --- | --- | --- |
| C-H | O=C(CF)CC1[CH]C1 + [H] | 108.8 |
| C-H | O=C(CF)C[C]1CC1 + [H] | 107.3 |
| C-F | [CH2]C(=O)CC1CC1 + [F] | 104.7 |
| C-C | [CH2]C(=O)CF + [CH]1CC1 | 91.9 |
| C-H | O=C([CH]F)CC1CC1 + [H] | 91.2 |
| C-H | O=C([CH]C1CC1)CF + [H] | 86.8 |
| C-C | O=[C]CC1CC1 + [CH2]F | 83.1 |
| C-C | O=[C]CF + [CH2]C1CC1 | 82.4 |

**O=C(CF)CCl**

| bond | radicals formed | enthalpy of homolysis (kcal/mol) |
| --- | --- | --- |
| C-F | [CH2]C(=O)CCl + [F] | 102.2 |
| C-H | O=C([CH]F)CCl + [H] | 90.7 |
| C-H | O=C([CH]Cl)CF + [H] | 88.5 |
| C-C | O=[C]CCl + [CH2]F | 81.9 |
| C-C | O=[C]CF + [CH2]Cl | 79.8 |
| C-Cl | [CH2]C(=O)CF + [Cl] | 73.7 |

**O=C(CO)CB(O)O**

| bond | radicals formed | enthalpy of homolysis (kcal/mol) |
| --- | --- | --- |
| B-O | O=C(CO)C[B]O + [OH] | 150.7 |
| O-H | [O]B(O)CC(=O)CO + [H] | 116.7 |
| O-H | [O]CC(=O)CB(O)O + [H] | 107.6 |
| C-B | [CH2]C(=O)CO + O[B]O | 102.9 |
| C-H | O=C([CH]B(O)O)CO + [H] | 92.4 |
| C-O | [CH2]C(=O)CB(O)O + [OH] | 90.1 |
| C-C | O=[C]CO + [CH2]B(O)O | 87.4 |
| C-C | O=[C]CB(O)O + [CH2]O | 84.0 |
| C-H | O=C([CH]O)CB(O)O + [H] | 80.4 |

**O=C(CO)CC(F)(F)F**

| bond | radicals formed | enthalpy of homolysis (kcal/mol) |
| --- | --- | --- |
| C-F | O=C(CO)C[C](F)F + [F] | 126.3 |
| O-H | [O]CC(=O)CC(F)(F)F + [H] | 108.1 |
| C-H | O=C([CH]C(F)(F)F)CO + [H] | 98.2 |
| C-C | [CH2]C(=O)CO + F[C](F)F | 91.0 |
| C-O | [CH2]C(=O)CC(F)(F)F + [OH] | 88.8 |
| C-C | O=[C]CO + [CH2]C(F)(F)F | 85.3 |
| C-C | O=[C]CC(F)(F)F + [CH2]O | 82.4 |
| C-H | O=C([CH]O)CC(F)(F)F + [H] | 79.7 |

**O=C(CO)CC1CO1**

| bond | radicals formed | enthalpy of homolysis (kcal/mol) |
| --- | --- | --- |
| O-H | [O]CC(=O)CC1CO1 + [H] | 107.8 |
| C-H | O=C(CO)CC1[CH]O1 + [H] | 104.0 |
| C-H | O=C(CO)C[C]1CO1 + [H] | 102.3 |
| C-H | O=C([CH]C1CO1)CO + [H] | 90.7 |
| C-C | [CH2]C(=O)CO + [CH]1CO1 | 89.7 |
| C-O | [CH2]C(=O)CC1CO1 + [OH] | 89.7 |
| C-C | O=[C]CO + [CH2]C1CO1 | 83.8 |
| C-C | O=[C]CC1CO1 + [CH2]O | 82.9 |
| C-H | O=C([CH]O)CC1CO1 + [H] | 80.6 |

**O=C(CO)CS**

| bond | radicals formed | enthalpy of homolysis (kcal/mol) |
| --- | --- | --- |
| O-H | [O]CC(=O)CS + [H] | 106.8 |
| C-O | [CH2]C(=O)CS + [OH] | 89.0 |
| S-H | O=C(CO)C[S] + [H] | 87.6 |
| C-C | O=[C]CS + [CH2]O | 81.9 |
| C-H | O=C([CH]S)CO + [H] | 80.9 |
| C-H | O=C([CH]O)CS + [H] | 80.1 |
| C-C | O=[C]CO + [CH2]S | 78.7 |
| C-S | [CH2]C(=O)CO + [SH] | 67.2 |

**O=C(CS)CBr**

| bond | radicals formed | enthalpy of homolysis (kcal/mol) |
| --- | --- | --- |
| C-H | O=C([CH]Br)CS + [H] | 91.5 |
| S-H | O=C(C[S])CBr + [H] | 87.7 |
| C-C | O=[C]CS + [CH2]Br | 81.7 |
| C-H | O=C([CH]S)CBr + [H] | 81.5 |
| C-C | O=[C]CBr + [CH2]S | 76.6 |
| C-S | [CH2]C(=O)CBr + [SH] | 68.2 |
| C-Br | [CH2]C(=O)CS + [Br] | 62.7 |

**O=C(CS)CC(F)(F)F**

| bond | radicals formed | enthalpy of homolysis (kcal/mol) |
| --- | --- | --- |
| C-F | O=C(CS)C[C](F)F + [F] | 126.3 |
| C-H | O=C([CH]C(F)(F)F)CS + [H] | 98.5 |
| C-C | [CH2]C(=O)CS + F[C](F)F | 91.8 |
| S-H | O=C(C[S])CC(F)(F)F + [H] | 87.7 |
| C-C | O=[C]CS + [CH2]C(F)(F)F | 83.7 |
| C-H | O=C([CH]S)CC(F)(F)F + [H] | 81.1 |
| C-C | O=[C]CC(F)(F)F + [CH2]S | 77.6 |
| C-S | [CH2]C(=O)CC(F)(F)F + [SH] | 67.8 |